Computed electron affinities of radicals (isolated molecules, 298.15 K, machine-learned potential, ±0.6 kcal/mol)

radical	anion	electron affinity (kcal/mol)
COc1cccc(O[CH]C(C)=O)c1	COc1cccc(O[CH-]C(C)=O)c1	41.0
CN(C(=O)[C]1CCS1)c1ccc2cnccc2c1	CN(C(=O)[C-]1CCS1)c1ccc2cnccc2c1	42.8
C=NCCC[O]	C=NCCC[O-]	46.9
[CH2]C(=O)COc1cccc(OC)c1	[CH2-]C(=O)COc1cccc(OC)c1	49.6
[NH]c1ncccc1Cl	[NH-]c1ncccc1Cl	53.3
CCc1ccc2c(c1)[N]C(N(C)C)=N2	CCc1ccc2nc(N(C)C)[n-]c2c1	55.8
[NH]c1cnc(C(F)(F)F)nc1	[NH-]c1cnc(C(F)(F)F)nc1	63.9
C#CN[C](c1nnoc1C(O)(F)F)S(C)(=O)=O	C#CN[C-](c1nnoc1C(O)(F)F)S(C)(=O)=O	67.1
C#C[N]C(c1nnoc1C(O)(F)F)S(C)(=O)=O	C#C[N-]C(c1nnoc1C(O)(F)F)S(C)(=O)=O	73.4
[C]#CNC(c1nnoc1C(O)(F)F)S(C)(=O)=O	[C-]#CNC(c1nnoc1C(O)(F)F)S(C)(=O)=O	75.9
C#CNC(c1nnoc1C(O)(F)F)S([CH2])(=O)=O	C#CNC(c1nnoc1C(O)(F)F)S([CH2-])(=O)=O	79.9
C#CNC(c1nnoc1C([O])(F)F)S(C)(=O)=O	C#CNC(c1nnoc1C([O-])(F)F)S(C)(=O)=O	120.3